Conformers, calculated (gas phase, atoms numbered as in the SMILES, hydrogens last, from a machine-learned potential, ±0.1 kcal/mol)

CC[C@@H]1C[C@H]1CC:

{"conformer": "1", "shape": "C1-C2-C3-C4 155°; C4-C5-C6-C7 155°", "delta_e_kcal_per_mol": 0.00}
{"conformer": "2", "shape": "C1-C2-C3-C4 154°; C4-C5-C6-C7 -83°", "delta_e_kcal_per_mol": 0.23}
{"conformer": "3", "shape": "C1-C2-C3-C4 -83°; C4-C5-C6-C7 -83°", "delta_e_kcal_per_mol": 0.30}
{"conformer": "4", "shape": "C1-C2-C3-C4 39°; C4-C5-C6-C7 154°", "delta_e_kcal_per_mol": 1.67}
{"conformer": "5", "shape": "C1-C2-C3-C4 44°; C4-C5-C6-C7 -81°", "delta_e_kcal_per_mol": 1.79}

CC[C@@H]1C[C@@H]1CCO:

{"conformer": "1", "shape": "C1-C2-C3-C4 -86°; C4-C5-C6-C7 88°; C5-C6-C7-O8 -64°; C6-C7-O8-H22 51°", "delta_e_kcal_per_mol": 0.00}
{"conformer": "2", "shape": "C1-C2-C3-C4 -82°; C4-C5-C6-C7 -164°; C5-C6-C7-O8 63°; C6-C7-O8-H22 -51°", "delta_e_kcal_per_mol": 0.19}
{"conformer": "3", "shape": "C1-C2-C3-C4 -82°; C4-C5-C6-C7 -152°; C5-C6-C7-O8 -177°; C6-C7-O8-H22 -178°", "delta_e_kcal_per_mol": 0.67}
{"conformer": "4", "shape": "C1-C2-C3-C4 -85°; C4-C5-C6-C7 85°; C5-C6-C7-O8 64°; C6-C7-O8-H22 -177°", "delta_e_kcal_per_mol": 0.78}
{"conformer": "5", "shape": "C1-C2-C3-C4 -82°; C4-C5-C6-C7 -153°; C5-C6-C7-O8 -175°; C6-C7-O8-H22 -62°", "delta_e_kcal_per_mol": 0.79}

CC[C@@H]1C[C@@H]1CN:

{"conformer": "1", "shape": "C1-C2-C3-C4 -83°; C4-C5-C6-N7 -150°; C5-C6-N7-H19 54°", "delta_e_kcal_per_mol": 0.00}
{"conformer": "2", "shape": "C1-C2-C3-C4 152°; C4-C5-C6-N7 80°; C5-C6-N7-H19 61°", "delta_e_kcal_per_mol": 0.19}
{"conformer": "3", "shape": "C1-C2-C3-C4 -86°; C4-C5-C6-N7 87°; C5-C6-N7-H19 -60°", "delta_e_kcal_per_mol": 0.45}
{"conformer": "4", "shape": "C1-C2-C3-C4 167°; C4-C5-C6-N7 -160°; C5-C6-N7-H19 -178°", "delta_e_kcal_per_mol": 0.47}
{"conformer": "5", "shape": "C1-C2-C3-C4 -86°; C4-C5-C6-N7 -148°; C5-C6-N7-H19 -57°", "delta_e_kcal_per_mol": 0.80}